**Computed effects of one substituent (gas phase, 298.15 K, from a machine-learned potential, ±0.4 kcal/mol)**

Bond dissociation enthalpy:

{"substituent": "2-furyl", "molecule": "ClCCCc1ccco1", "product": "ClCC[CH]c1ccco1 + [H]", "bond_dissociation_enthalpy_kcal_per_mol": 85.8}
{"substituent": "4-(trifluoromethyl)phenyl", "molecule": "FC(F)(F)c1ccc(CCCCl)cc1", "product": "FC(F)(F)c1ccc([CH]CCCl)cc1 + [H]", "bond_dissociation_enthalpy_kcal_per_mol": 89.4}
{"substituent": "methylthio", "molecule": "CSCCCCl", "product": "CS[CH]CCCl + [H]", "bond_dissociation_enthalpy_kcal_per_mol": 92.8}
{"substituent": "carboxy", "molecule": "O=C(O)CCCCl", "product": "O=C(O)[CH]CCCl + [H]", "bond_dissociation_enthalpy_kcal_per_mol": 95.3}
{"substituent": "carbamoyl", "molecule": "NC(=O)CCCCl", "product": "NC(=O)[CH]CCCl + [H]", "bond_dissociation_enthalpy_kcal_per_mol": 95.3}
{"substituent": "phenoxy", "molecule": "ClCCCOc1ccccc1", "product": "ClCC[CH]Oc1ccccc1 + [H]", "bond_dissociation_enthalpy_kcal_per_mol": 96.7}
{"substituent": "cyclobutyl", "molecule": "ClCCCC1CCC1", "product": "ClCC[CH]C1CCC1 + [H]", "bond_dissociation_enthalpy_kcal_per_mol": 98.4}
{"substituent": "methyl", "molecule": "CCCCCl", "product": "C[CH]CCCl + [H]", "bond_dissociation_enthalpy_kcal_per_mol": 99.1}
{"substituent": "ethyl", "molecule": "CCCCCCl", "product": "CC[CH]CCCl + [H]", "bond_dissociation_enthalpy_kcal_per_mol": 99.3}
{"substituent": "bromo", "molecule": "ClCCCBr", "product": "ClCC[CH]Br + [H]", "bond_dissociation_enthalpy_kcal_per_mol": 99.4}
{"substituent": "propargyl", "molecule": "C#CCCCCCl", "product": "C#CC[CH]CCCl + [H]", "bond_dissociation_enthalpy_kcal_per_mol": 100.2}
{"substituent": "H", "molecule": "CCCCl", "product": "[CH2]CCCl + [H]", "bond_dissociation_enthalpy_kcal_per_mol": 101.9}

{"substituent": "isopropyl", "molecule": "CCCCCC(C)C", "product": "CC[CH]CCC(C)C + [H]", "bond_dissociation_enthalpy_kcal_per_mol": 98.9}
{"substituent": "ethyl", "molecule": "CCCCCCC", "product": "CC[CH]CCCC + [H]", "bond_dissociation_enthalpy_kcal_per_mol": 98.9}
{"substituent": "tert-butyl", "molecule": "CCCCCC(C)(C)C", "product": "CC[CH]CCC(C)(C)C + [H]", "bond_dissociation_enthalpy_kcal_per_mol": 99.0}
{"substituent": "benzyl", "molecule": "CCCCCCc1ccccc1", "product": "CC[CH]CCCc1ccccc1 + [H]", "bond_dissociation_enthalpy_kcal_per_mol": 99.0}
{"substituent": "acetyl", "molecule": "CCCCCC(C)=O", "product": "CC[CH]CCC(C)=O + [H]", "bond_dissociation_enthalpy_kcal_per_mol": 99.0}
{"substituent": "methoxy", "molecule": "CCCCCOC", "product": "CC[CH]CCOC + [H]", "bond_dissociation_enthalpy_kcal_per_mol": 99.1}
{"substituent": "carboxy", "molecule": "CCCCCC(=O)O", "product": "CC[CH]CCC(=O)O + [H]", "bond_dissociation_enthalpy_kcal_per_mol": 99.1}
{"substituent": "fluoro", "molecule": "CCCCCF", "product": "CC[CH]CCF + [H]", "bond_dissociation_enthalpy_kcal_per_mol": 99.2}
{"substituent": "trifluoromethyl", "molecule": "CCCCCC(F)(F)F", "product": "CC[CH]CCC(F)(F)F + [H]", "bond_dissociation_enthalpy_kcal_per_mol": 99.2}
{"substituent": "chloro", "molecule": "CCCCCCl", "product": "CC[CH]CCCl + [H]", "bond_dissociation_enthalpy_kcal_per_mol": 99.3}
{"substituent": "bromo", "molecule": "CCCCCBr", "product": "CC[CH]CCBr + [H]", "bond_dissociation_enthalpy_kcal_per_mol": 99.3}
{"substituent": "nitrooxy", "molecule": "CCCCCO[N+](=O)[O-]", "product": "CC[CH]CCO[N+](=O)[O-] + [H]", "bond_dissociation_enthalpy_kcal_per_mol": 99.3}

Proton affinity:

{"substituent": "nitro", "molecule": "O=[N+]([O-])C1CCNCC1", "product": "O=[N+]([O-])C1CC[NH2+]CC1", "proton_affinity_kcal_per_mol": 219.1}
{"substituent": "cyano", "molecule": "N#CC1CCNCC1", "product": "N#CC1CC[NH2+]CC1", "proton_affinity_kcal_per_mol": 219.4}
{"substituent": "trifluoromethyl", "molecule": "FC(F)(F)C1CCNCC1", "product": "FC(F)(F)C1CC[NH2+]CC1", "proton_affinity_kcal_per_mol": 220.0}
{"substituent": "mercapto", "molecule": "SC1CCNCC1", "product": "SC1CC[NH2+]CC1", "proton_affinity_kcal_per_mol": 224.7}
{"substituent": "ethynyl", "molecule": "C#CC1CCNCC1", "product": "C#CC1CC[NH2+]CC1", "proton_affinity_kcal_per_mol": 227.3}
{"substituent": "H", "molecule": "piperidine, C1CCNCC1", "product": "C1CC[NH2+]CC1", "proton_affinity_kcal_per_mol": 227.8}
{"substituent": "methylthio", "molecule": "CSC1CCNCC1", "product": "CSC1CC[NH2+]CC1", "proton_affinity_kcal_per_mol": 228.1}
{"substituent": "phenyl", "molecule": "c1ccc(C2CCNCC2)cc1", "product": "c1ccc(C2CC[NH2+]CC2)cc1", "proton_affinity_kcal_per_mol": 228.1}
{"substituent": "cyclopropyl", "molecule": "C1CC(C2CC2)CCN1", "product": "C1CC(C2CC2)CC[NH2+]1", "proton_affinity_kcal_per_mol": 229.1}
{"substituent": "aminomethyl", "molecule": "NCC1CCNCC1", "product": "NCC1CC[NH2+]CC1", "proton_affinity_kcal_per_mol": 229.3}
{"substituent": "benzyl", "molecule": "c1ccc(CC2CCNCC2)cc1", "product": "c1ccc(CC2CC[NH2+]CC2)cc1", "proton_affinity_kcal_per_mol": 229.4}
{"substituent": "methoxy", "molecule": "COC1CCNCC1", "product": "COC1CC[NH2+]CC1", "proton_affinity_kcal_per_mol": 229.8}